Bonds broken and formed, computed (isolated molecules, 298.15 K, bond dissociation enthalpies in kJ/mol, ±2 kJ/mol):

CC(C)CN(C)[N+](=O)[O-] + ClCl (chlorine) -> Cl (hydrogen chloride) + CC(C)C(Cl)N(C)[N+](=O)[O-]; broken H-C in CC(C)CN(C)[N+](=O)[O-] 392.8, Cl-Cl in ClCl (chlorine) 242.0; formed H-Cl in Cl (hydrogen chloride) 431.1, C-Cl in CC(C)C(Cl)N(C)[N+](=O)[O-] 332.6; ΔH 634.8 - 763.7 = -128.9 kJ/mol

CN(CBr)[N+](=O)[O-] + CCl (chloromethane) -> C (methane) + O=[N+]([O-])N(CCl)CBr; broken H-C in CN(CBr)[N+](=O)[O-] 404.4, C-Cl in CCl (chloromethane) 349.7; formed H-C in C (methane) 438.0, C-Cl in O=[N+]([O-])N(CCl)CBr 320.4; ΔH 754.1 - 758.4 = -4.3 kJ/mol

CN(CC1CC1)[N+](=O)[O-] + S (hydrogen sulfide) -> CN(CS)[N+](=O)[O-] + C1CC1 (cyclopropane); broken C-C in CN(CC1CC1)[N+](=O)[O-] 384.7, S-H in S (hydrogen sulfide) 380.5; formed C-S in CN(CS)[N+](=O)[O-] 286.7, C-H in C1CC1 (cyclopropane) 454.7; ΔH 765.2 - 741.4 = 23.8 kJ/mol